Bond dissociation enthalpies of CC(=O)OC(=N)Cc1ccc(F)cc1 (computed, gas phase, 298.15 K, ±0.6 kcal/mol)

bond,radicals formed,bond dissociation enthalpy (kcal/mol)
C-F,CC(=O)OC(=N)Cc1cc[c]cc1 + fluorine atom ([F]),126.5
C-H,CC(=O)OC(=N)Cc1c[c]c(F)cc1 + hydrogen atom ([H]),115.2
C-H,CC(=O)OC(=N)Cc1[c]cc(F)cc1 + hydrogen atom ([H]),113.3
C-H,[CH2]C(=O)OC(=N)Cc1ccc(F)cc1 + hydrogen atom ([H]),98.6
N-H,CC(=O)OC(=[N])Cc1ccc(F)cc1 + hydrogen atom ([H]),98.3
C-C,[CH2]C(=N)OC(C)=O + Fc1cc[c]cc1,96.7
C-C,methyl radical ([CH3]) + N=C(Cc1ccc(F)cc1)O[C]=O,93.0
C-O,CC([O])=O + N=[C]Cc1ccc(F)cc1,92.6
C-H,CC(=O)OC(=N)[CH]c1ccc(F)cc1 + hydrogen atom ([H]),87.4
C-O,acetyl radical (C[C]=O) + N=C([O])Cc1ccc(F)cc1,85.6
C-C,CC(=O)O[C]=N + [CH2]c1ccc(F)cc1,82.2